Conformers (computed, gas phase, atoms numbered as in the SMILES, hydrogens last, machine-learned potential, ±0.1 kcal/mol)

N#C[C@H]1CC[C@H]1C(=O)O:

conformer: shape, relative energy (kcal/mol)
1: C5-C6-C7-O8 13°; C6-C7-O9-H16 -174°, 0.00
2: C5-C6-C7-O8 -11°; C6-C7-O9-H16 -177°, 0.33
3: C5-C6-C7-O8 -141°; C6-C7-O9-H16 176°, 1.11
4: C5-C6-C7-O8 -21°; C6-C7-O9-H16 -14°, 5.15
5: C5-C6-C7-O8 -104°; C6-C7-O9-H16 7°; hydrogen bond O9-H···N1 2.22 Å, 5.51

16
N#C[C@H]1CC[C@H]1C(=O)O conformer 1, 0.00 kcal/mol
N 2.1020 -0.1634 -2.2214
C 1.5521 -0.4380 -1.2414
C 0.8454 -0.7397 -0.0062
C 1.0195 0.2211 1.1962
C -0.4816 0.0386 1.5020
C -0.6973 -0.4746 0.0640
C -1.1050 0.6112 -0.8923
O -1.0484 1.7923 -0.6710
O -1.5129 0.0969 -2.0650
H 1.0464 -1.7703 0.2782
H 1.7415 -0.0768 1.9503
H 1.2315 1.2303 0.8542
H -0.6609 -0.7512 2.2276
H -1.0375 0.9304 1.7722
H -1.3206 -1.3503 -0.0909
H -1.6741 0.8435 -2.6563

16
N#C[C@H]1CC[C@H]1C(=O)O conformer 2, 0.33 kcal/mol
N 0.4204 1.8664 -2.1260
C 0.3613 1.4985 -1.0309
C 0.2633 1.0147 0.3403
C -1.2022 0.9890 0.8598
C -1.2919 -0.4982 0.4552
C 0.2424 -0.5444 0.4328
C 0.9178 -1.3200 -0.6568
O 0.3708 -2.0659 -1.4223
O 2.2408 -1.0677 -0.6809
H 1.0033 1.5239 0.9510
H -1.2153 1.1212 1.9390
H -1.8935 1.6852 0.3960
H -1.8013 -1.1785 1.1301
H -1.6858 -0.6245 -0.5508
H 0.6657 -0.8404 1.3919
H 2.6043 -1.5595 -1.4284

16
N#C[C@H]1CC[C@H]1C(=O)O conformer 3, 1.11 kcal/mol
N -1.1275 -1.7017 -2.3318
C -1.0318 -0.8064 -1.6052
C -0.8965 0.2996 -0.6703
C -1.2651 0.0574 0.8144
C -0.0274 0.8874 1.2143
C 0.5386 0.7350 -0.2229
C 1.5779 -0.3351 -0.3922
O 2.5537 -0.2374 -1.0857
O 1.2914 -1.4460 0.3185
H -1.4203 1.1649 -1.0713
H -2.2406 0.4174 1.1272
H -1.1536 -0.9892 1.0787
H -0.2739 1.9263 1.4196
H 0.5879 0.4948 2.0176
H 0.9165 1.6285 -0.7076
H 1.9707 -2.0956 0.0966

16
N#C[C@H]1CC[C@H]1C(=O)O conformer 4, 5.15 kcal/mol
N 0.4639 -2.5354 -1.6998
C 0.4817 -1.4241 -1.3758
C 0.5312 -0.0528 -0.8947
C -0.6935 0.8788 -1.0441
C -0.2960 1.5157 0.3052
C 0.4875 0.2316 0.6413
C -0.3360 -0.7314 1.4816
O -1.2776 -0.3859 2.1364
O 0.0840 -2.0096 1.5231
H 1.4184 0.4230 -1.3094
H -0.7266 1.5034 -1.9311
H -1.6190 0.3144 -0.9527
H 0.3754 2.3605 0.1683
H -1.0915 1.7697 0.9963
H 1.4623 0.3345 1.1175
H 0.7357 -2.1925 0.8378

N#C[C@H]1CC[C@H]1CO:

1: C5-C6-C7-O8 46°; C6-C7-O8-H17 89°, 0.00
2: C5-C6-C7-O8 176°; C6-C7-O8-H17 -165°, 1.08
3: C5-C6-C7-O8 -69°; C6-C7-O8-H17 -70°, 1.87
4: C5-C6-C7-O8 45°; C6-C7-O8-H17 -80°, 3.02

17
N#C[C@H]1CC[C@H]1CO conformer 1, 0.00 kcal/mol
N -0.1860 -2.1359 2.0925
C -0.5437 -1.1875 1.5322
C -0.9071 -0.0099 0.7598
C -0.0405 1.2637 0.9423
C -0.0149 1.4313 -0.5921
C -0.5245 -0.0213 -0.7543
C 0.5454 -1.0246 -1.1408
O 1.7295 -0.8993 -0.3688
H -1.9664 0.1953 0.8995
H -0.4913 2.0579 1.5306
H 0.9413 1.0208 1.3368
H 0.9576 1.6381 -1.0307
H -0.7376 2.1629 -0.9464
H -1.3768 -0.1532 -1.4205
H 0.8296 -0.8452 -2.1778
H 0.1470 -2.0399 -1.0725
H 1.6385 -1.4532 0.4102

17
N#C[C@H]1CC[C@H]1CO conformer 2, 1.08 kcal/mol
N -1.3423 -1.5714 -1.9886
C -1.1530 -0.6233 -1.3526
C -0.8969 0.5351 -0.5066
C -1.6099 0.4186 0.8700
C -0.3164 -0.1923 1.4495
C 0.4539 0.4215 0.2632
C 1.5820 -0.3478 -0.3604
O 2.0321 0.4032 -1.4789
H -1.0565 1.4416 -1.0833
H -2.5194 -0.1734 0.9059
H -1.8009 1.4108 1.2721
H -0.0192 0.1026 2.4517
H -0.3326 -1.2801 1.3830
H 0.7877 1.4317 0.5001
H 2.3835 -0.4798 0.3735
H 1.2316 -1.3365 -0.6691
H 2.5763 -0.1606 -2.0294

17
N#C[C@H]1CC[C@H]1CO conformer 3, 1.87 kcal/mol
N 1.1995 2.9879 0.2673
C 0.4079 2.1476 0.3485
C -0.5590 1.0622 0.4270
C -1.2578 0.6001 -0.8773
C -1.1213 -0.8556 -0.3784
C -0.0231 -0.3891 0.6026
C 1.3759 -0.5811 0.0521
O 1.7141 -1.9549 -0.0417
H -1.2907 1.2952 1.1981
H -0.6351 0.7970 -1.7462
H -2.2548 0.9917 -1.0557
H -0.8210 -1.6104 -1.0998
H -2.0172 -1.1881 0.1416
H -0.0763 -0.7786 1.6196
H 2.1015 -0.0336 0.6589
H 1.4417 -0.1902 -0.9634
H 1.8157 -2.3002 0.8469

17
N#C[C@H]1CC[C@H]1CO conformer 4, 3.02 kcal/mol
N -2.6052 -1.4785 -1.0601
C -1.9681 -0.7526 -0.4231
C -1.1691 0.1801 0.3568
C -0.2505 -0.3723 1.4744
C 0.8304 0.6365 1.0259
C 0.0800 0.8252 -0.3159
C 0.6549 0.0499 -1.4851
O 0.9741 -1.2964 -1.1694
H -1.8291 0.9545 0.7445
H -0.6278 -0.2872 2.4894
H 0.0356 -1.3985 1.2671
H 0.8216 1.5441 1.6255
H 1.8544 0.2703 0.9694
H -0.0729 1.8567 -0.6326
H -0.0796 0.0003 -2.2884
H 1.5346 0.5773 -1.8644
H 1.8169 -1.3093 -0.7140

N#C[C@H]1CC[C@@H]1CO:

1: C5-C6-C7-O8 -52°; C6-C7-O8-H17 -177°, 0.00
2: C5-C6-C7-O8 -53°; C6-C7-O8-H17 80°, 0.78
3: C5-C6-C7-O8 69°; C6-C7-O8-H17 177°, 1.41
4: C5-C6-C7-O8 66°; C6-C7-O8-H17 69°, 1.55
5: C5-C6-C7-O8 70°; C6-C7-O8-H17 -64°, 1.67

17
N#C[C@H]1CC[C@@H]1CO conformer 1, 0.00 kcal/mol
N 2.6468 2.0874 0.7299
C 1.8460 1.4215 0.2250
C 0.8425 0.5556 -0.3719
C 1.2808 -0.8250 -0.9192
C -0.0382 -1.4054 -0.3653
C -0.1297 -0.1885 0.5815
C -1.4673 0.4478 0.8516
O -2.0785 0.7396 -0.3981
H 0.2728 1.1076 -1.1171
H 2.1449 -1.1973 -0.3732
H 1.4664 -0.8910 -1.9870
H -0.0020 -2.3909 0.0905
H -0.8313 -1.3703 -1.1087
H 0.3711 -0.3979 1.5271
H -2.0875 -0.2401 1.4339
H -1.3265 1.3622 1.4354
H -2.9103 1.1848 -0.2343

17
N#C[C@H]1CC[C@@H]1CO conformer 2, 0.78 kcal/mol
N -1.2177 1.8084 -2.7071
C -0.7197 1.4486 -1.7264
C -0.1290 0.9611 -0.4911
C -0.8655 1.2373 0.8426
C -0.4605 -0.1805 1.2994
C -0.2456 -0.5543 -0.1843
C 0.9123 -1.4388 -0.5861
O 2.1597 -0.9590 -0.1072
H 0.9151 1.2653 -0.4336
H -1.9381 1.3157 0.6812
H -0.5207 2.0850 1.4274
H -1.1862 -0.7586 1.8644
H 0.4843 -0.1544 1.8419
H -1.1699 -0.9458 -0.6124
H 0.7342 -2.4634 -0.2492
H 0.9967 -1.4569 -1.6722
H 2.2503 -1.2095 0.8128

17
N#C[C@H]1CC[C@@H]1CO conformer 3, 1.41 kcal/mol
N -0.5438 1.4188 3.1465
C -0.6703 1.0173 2.0685
C -0.7924 0.5275 0.7048
C -0.8413 1.5540 -0.4552
C 0.0112 0.5711 -1.2862
C 0.4591 -0.0924 0.0326
C 0.6006 -1.5876 0.0901
O 1.7094 -1.9382 -0.7225
H -1.6353 -0.1617 0.6440
H -0.2819 2.4494 -0.1945
H -1.8245 1.8326 -0.8229
H 0.7830 0.9831 -1.9280
H -0.6129 -0.1095 -1.8652
H 1.3620 0.3841 0.4142
H 0.7523 -1.9080 1.1255
H -0.3180 -2.0550 -0.2826
H 1.8427 -2.8854 -0.6690

17
N#C[C@H]1CC[C@@H]1CO conformer 4, 1.55 kcal/mol
N 0.2431 2.1088 2.7304
C 0.3035 1.1919 2.0269
C 0.3400 0.0541 1.1231
C -0.7427 -1.0456 1.2604
C -0.7605 -1.1452 -0.2801
C -0.1352 0.2641 -0.3392
C 0.9230 0.5610 -1.3718
O 0.4107 0.5192 -2.6928
H 1.3381 -0.3850 1.1337
H -1.6674 -0.6230 1.6468
H -0.4755 -1.9261 1.8370
H -1.7186 -1.2928 -0.7678
H -0.0543 -1.8916 -0.6432
H -0.9168 1.0268 -0.3589
H 1.6974 -0.2055 -1.3327
H 1.3962 1.5248 -1.1598
H -0.1810 1.2641 -2.8120

N#C[C@H]1CC[C@H]1O:

1: C5-C6-O7-H14 57°, 0.00
2: C5-C6-O7-H14 161°, 1.41
3: C5-C6-O7-H14 -178°, 2.11
4: C5-C6-O7-H14 -77°, 2.91
5: C5-C6-O7-H14 60°, 3.59

14
N#C[C@H]1CC[C@H]1O conformer 1, 0.00 kcal/mol
N -2.6681 0.3513 -0.8292
C -1.7777 -0.1492 -0.2846
C -0.6051 -0.6733 0.3993
C 0.5112 -1.0933 -0.5957
C 1.0724 0.3434 -0.5237
C 0.3344 0.5056 0.8167
O -0.2097 1.7283 1.1921
H -0.9066 -1.3766 1.1707
H 1.1745 -1.8159 -0.1272
H 0.1875 -1.4646 -1.5622
H 2.1488 0.4855 -0.5313
H 0.6139 0.9750 -1.2846
H 0.9571 0.1729 1.6447
H -0.8326 2.0109 0.5151

14
N#C[C@H]1CC[C@H]1O conformer 2, 1.41 kcal/mol
N -0.9938 2.9077 0.3578
C -0.8346 1.7684 0.4854
C -0.5438 0.3520 0.6125
C -0.9948 -0.6249 -0.5029
C 0.3651 -1.3413 -0.3441
C 0.9268 -0.0746 0.3158
O 1.5246 0.7123 -0.6834
H -0.8516 -0.0019 1.5950
H -1.0716 -0.1150 -1.4583
H -1.9007 -1.1913 -0.3106
H 0.3110 -2.1683 0.3609
H 0.8813 -1.6535 -1.2466
H 1.5766 -0.1858 1.1842
H 1.6055 1.6163 -0.3659

14
N#C[C@H]1CC[C@H]1O conformer 3, 2.11 kcal/mol
N -1.2090 2.5682 0.7125
C -0.7354 1.5165 0.8005
C -0.1471 0.1902 0.9105
C -1.0006 -0.9026 0.2074
C -0.1535 -0.6939 -1.0666
C 0.9337 -0.0768 -0.1890
O 1.6129 0.9936 -0.7711
H 0.1455 0.0115 1.9427
H -0.8238 -1.8718 0.6669
H -2.0674 -0.7169 0.1424
H 0.1087 -1.5585 -1.6686
H -0.5848 0.0819 -1.6970
H 1.6194 -0.8405 0.1862
H 2.3013 1.2991 -0.1769

14
N#C[C@H]1CC[C@H]1O conformer 4, 2.91 kcal/mol
N -2.3562 1.7475 0.3671
C -1.6801 0.8096 0.3951
C -0.8471 -0.3867 0.3835
C -0.3811 -0.7455 -1.0574
C 0.8851 0.1046 -0.8131
C 0.6352 -0.0795 0.6945
O 0.8383 0.9813 1.5820
H -1.3247 -1.1629 0.9757
H -0.1568 -1.8070 -1.1270
H -1.0409 -0.4532 -1.8670
H 0.7121 1.1436 -1.0881
H 1.8301 -0.2409 -1.2234
H 1.1063 -0.9998 1.0501
H 1.7799 1.0891 1.7280

N#C[C@H]1CC[C@@H]1O:

1: C5-C6-O7-H14 172°, 0.00
2: C5-C6-O7-H14 -46°, 0.88
3: C5-C6-O7-H14 -176°, 2.68
4: C5-C6-O7-H14 -37°, 4.07

14
N#C[C@H]1CC[C@@H]1O conformer 1, 0.00 kcal/mol
N -1.5964 2.5676 1.0595
C -0.8141 1.7497 0.8177
C 0.1230 0.6943 0.4744
C -0.0289 -0.6957 1.1421
C 0.3707 -1.3260 -0.2105
C -0.0541 -0.0244 -0.8920
O 0.7547 0.3707 -1.9620
H 1.1464 1.0565 0.5544
H -1.0679 -0.8940 1.3941
H 0.5994 -0.8918 2.0044
H -0.1199 -2.2431 -0.5209
H 1.4507 -1.4374 -0.2907
H -1.1117 -0.0442 -1.1649
H 0.3482 1.1177 -2.4056

14
N#C[C@H]1CC[C@@H]1O conformer 2, 0.88 kcal/mol
N 1.8546 2.4376 1.1640
C 1.2388 1.6779 0.5458
C 0.4664 0.6937 -0.1925
C 0.9886 -0.7625 -0.2813
C -0.4787 -1.2364 -0.2024
C -0.8152 0.1095 0.4608
O -2.0473 0.7251 0.2474
H 0.2308 1.0772 -1.1856
H 1.5465 -1.0240 0.6145
H 1.5665 -1.0226 -1.1616
H -0.9213 -1.2857 -1.1988
H -0.7079 -2.1469 0.3422
H -0.6779 0.0552 1.5390
H -2.2439 0.7019 -0.6915

14
N#C[C@H]1CC[C@@H]1O conformer 3, 2.68 kcal/mol
N -0.0431 3.0270 0.5611
C 0.0193 2.0002 0.0309
C 0.0814 0.6873 -0.5921
C 1.2635 -0.1825 -0.0768
C 0.2868 -0.8769 0.8972
C -0.8923 -0.3368 0.0780
O -1.3102 -1.3319 -0.8270
H -0.0267 0.7829 -1.6701
H 2.1029 0.3563 0.3512
H 1.6128 -0.8504 -0.8584
H 0.3302 -1.9593 0.9700
H 0.3175 -0.4355 1.8905
H -1.7331 0.0921 0.6231
H -2.0088 -0.9725 -1.3776

14
N#C[C@H]1CC[C@@H]1O conformer 4, 4.07 kcal/mol
N -0.5390 2.3037 2.0494
C -0.4360 1.6984 1.0686
C -0.2930 0.8965 -0.1360
C 1.1246 0.2718 -0.2841
C 0.5718 -1.0467 0.3036
C -0.8625 -0.5512 0.0297
O -1.4486 -1.0519 -1.1450
H -0.6909 1.4394 -0.9902
H 1.9261 0.7637 0.2576
H 1.4049 0.1869 -1.3318
H 0.8478 -1.9795 -0.1829
H 0.7690 -1.1269 1.3703
H -1.5981 -0.6813 0.8173
H -0.7760 -1.1228 -1.8265

N#C[C@H]1CC[C@H]1S:

1: C5-C6-S7-H14 58°, 0.00
2: C5-C6-S7-H14 159°, 0.96
3: C5-C6-S7-H14 -170°, 1.94
4: C5-C6-S7-H14 52°, 2.28
5: C5-C6-S7-H14 -66°, 2.48

14
N#C[C@H]1CC[C@H]1S conformer 1, 0.00 kcal/mol
N -1.3002 -2.1109 -1.3624
C -0.6132 -1.1917 -1.2126
C 0.2376 -0.0367 -0.9641
C -0.5748 1.1773 -0.4320
C -0.2811 0.7025 1.0072
C 0.9104 -0.0947 0.4437
S 1.4421 -1.6418 1.1707
H 0.8970 0.1197 -1.8140
H -1.6117 1.2448 -0.7459
H -0.0551 2.1028 -0.6678
H -1.0574 0.0279 1.3652
H -0.0668 1.4482 1.7673
H 1.8017 0.5309 0.4124
H 0.2715 -2.2784 1.0323

14
N#C[C@H]1CC[C@H]1S conformer 2, 0.96 kcal/mol
N -0.2971 -2.3096 -2.0470
C -0.0020 -1.6496 -1.1437
C 0.3356 -0.8115 -0.0060
C 1.2076 0.4490 -0.2174
C 0.3360 1.1596 0.8404
C -0.7689 0.1016 0.6031
S -1.9542 0.7507 -0.5902
H 0.7533 -1.4373 0.7824
H 2.2697 0.3428 -0.0199
H 1.0530 0.8639 -1.2091
H 0.7523 1.0628 1.8413
H 0.0680 2.1971 0.6597
H -1.2814 -0.2945 1.4744
H -2.4720 -0.4249 -0.9681

14
N#C[C@H]1CC[C@H]1S conformer 3, 1.94 kcal/mol
N -0.4344 -2.9035 0.1420
C -0.4754 -1.7747 0.3913
C -0.4906 -0.3565 0.7209
C 0.9311 0.1825 1.0452
C 1.0669 0.6116 -0.4311
C -0.4686 0.5765 -0.5319
S -1.1299 0.0569 -2.1171
H -1.2780 -0.1662 1.4464
H 1.6458 -0.5356 1.4340
H 0.8655 1.0383 1.7124
H 1.5086 -0.1858 -1.0280
H 1.5588 1.5526 -0.6580
H -0.8909 1.5384 -0.2503
H -2.4089 0.3656 -1.8760

14
N#C[C@H]1CC[C@H]1S conformer 4, 2.28 kcal/mol
N 2.2973 1.2723 -1.7230
C 1.3269 1.1097 -1.1144
C 0.1001 0.8663 -0.3750
C -0.8115 -0.2956 -0.8421
C -1.0763 -0.6318 0.6409
C 0.1760 0.1890 1.0310
S 1.6612 -0.7548 1.4015
H -0.4618 1.7967 -0.3021
H -1.6591 -0.0229 -1.4633
H -0.2345 -1.0695 -1.3430
H -1.9866 -0.1606 1.0089
H -1.0693 -1.6792 0.9268
H 0.0691 0.8718 1.8704
H 1.6684 -1.4912 0.2833